# Binding of pairs of molecules (computed, gas phase, best geometry found, against the relaxed molecules far apart, ±0.1 kcal/mol)

pair,interaction energy (kcal/mol),closest contact
FC(F)F with Cc1ccccc1,-4.7,H···C 2.72 Å
ClC[C@@H]1CN1 with F,-12.7,N···H 1.66 Å
NCC(=O)F with CN(C)C,-6.2,H···N 2.16 Å
F[C@@H]1CCN1 with N#Cc1ccccc1,-5.3,H···N 2.25 Å
OC1=CCC1 with N#Cc1ccccc1,-6.3,H···N 1.96 Å
F[C@@H]1CCN=N1 with COC=O,-6.3,H···O 2.53 Å
CO[SiH2][C@@H]1CO1 with c1ccoc1,-3.2,O···H 2.51 Å
Brc1ccon1 with CCO,-3.9,H···O 2.48 Å

20
FC(F)F and Cc1ccccc1, interaction energy -4.7 kcal/mol
F 0.3623 -2.6721 1.2000
C -0.1358 -2.4694 -0.0189
F 0.1426 -3.5387 -0.7642
F -1.4619 -2.3731 0.0880
H 0.2800 -1.5703 -0.4613
C -1.6898 1.0719 1.3541
C -0.5082 0.9357 0.4369
C -0.6723 0.9590 -0.9488
C 0.4152 0.7982 -1.8009
C 1.6911 0.6118 -1.2775
C 1.8682 0.5903 0.1020
C 0.7765 0.7518 0.9488
H -2.4718 1.6754 0.8970
H -1.4021 1.5372 2.2949
H -2.1148 0.0935 1.5815
H -1.6616 1.1044 -1.3627
H 0.2672 0.8224 -2.8715
H 2.5380 0.4905 -1.9376
H 2.8553 0.4495 0.5193
H 0.9220 0.7319 2.0209

13
ClC[C@@H]1CN1 and F, interaction energy -12.7 kcal/mol
Cl 1.5180 0.6067 -2.3543
C 1.0999 -0.2666 -0.8549
C -0.3809 -0.2143 -0.6485
C -0.9917 0.9092 0.0817
N -0.8172 -0.3971 0.7454
H 1.4541 -1.2864 -0.9690
H 1.6251 0.2067 -0.0308
H -0.9781 -0.6915 -1.4134
H -0.3513 1.6872 0.4705
H -1.9962 1.2062 -0.1773
H -1.6886 -0.9072 0.7929
F 1.1372 -0.3985 2.4596
H 0.3696 -0.4545 1.8981

22
NCC(=O)F and CN(C)C, interaction energy -6.2 kcal/mol
N -0.9288 2.0679 -0.0724
C -2.1168 1.2754 -0.2527
C -2.1373 0.4218 -1.4949
O -1.3628 0.3800 -2.3862
F -3.2363 -0.3725 -1.5052
H -0.7874 2.6710 -0.8712
H -0.1382 1.4293 -0.0259
H -2.2510 0.6042 0.5960
H -3.0098 1.9020 -0.2848
C 2.2075 0.1658 0.5569
N 0.8972 -0.4303 0.3573
C 0.4426 -1.0594 1.5849
C 0.9490 -1.4032 -0.7218
H 2.9618 -0.5828 0.8416
H 2.1539 0.9174 1.3432
H 2.5341 0.6480 -0.3633
H 0.3705 -0.3139 2.3755
H -0.5422 -1.4984 1.4298
H 1.1247 -1.8560 1.9186
H 1.6665 -2.2104 -0.5106
H -0.0347 -1.8463 -0.8670
H 1.2375 -0.9097 -1.6476